Torsional energies of BCC(F)F, calculated (isolated molecules, the rest relaxed at each angle, atoms numbered as in the SMILES, hydrogens last, machine-learned potential, ±0.004 eV)

B1-C2-C3-F4 angle (degrees): torsional energy (eV)
-150: 0.046
-120: 0.120
-90: 0.039
-60: 0.002
-30: 0.082
0: 0.166
30: 0.082
60: 0.002
90: 0.039
120: 0.120
150: 0.046
180: 0.000